Tautomers (calculated, gas phase, 298.15 K, ±0.3 to 0.7 kcal/mol):

| tautomer A | tautomer B | ΔH (A to B) (kcal/mol) | ΔG (A to B) (kcal/mol) | B at equilibrium (%) |
| --- | --- | --- | --- | --- |
| C#Cc1ccc2[nH]c(=S)[nH]c2c1 | C#Cc1ccc2nc(S)[nH]c2c1 | 8.1 | 7.4 | <1 |
| C#Cc1ccc2[nH]c(S)nc2c1 | C#Cc1ccc2nc(S)[nH]c2c1 | -0.2 | -0.2 | 58 |
| OC1=C(CF)C1 | O=C1CC1CF | -22.3 | -21.6 | >99 |
| OC1=CC1CF | O=C1CC1CF | -20.5 | -20.1 | >99 |
| C=C(O)OC1=CCCC1C#CC | CC#CC1CCC=C1OC(C)=O | -25.3 | -25.9 | >99 |
| COC(=O)C(N)=C(O)O | COC(=O)C(N)C(=O)O | -5.3 | -6.3 | >99 |
| COC(O)=C(N)C(=O)O | COC(=O)C(N)C(=O)O | -8.3 | -9.2 | >99 |
| COC(O)C(=N)C(=O)O | COC(=O)C(N)C(=O)O | -21.5 | -21.3 | >99 |
| COC(=O)C(=N)C(O)O | COC(=O)C(N)C(=O)O | -21.0 | -20.6 | >99 |
| OC(O)=CC1C=CCOO1 | O=C(O)CC1C=CCOO1 | -23.1 | -23.3 | >99 |
| C=C(O)Oc1nc(SC)cc(C2CC2)n1 | CSc1cc(C2CC2)nc(OC(C)=O)n1 | -22.4 | -23.4 | >99 |
| CC(O)=CCSSCOC(F)(F)F | CC(=O)CCSSCOC(F)(F)F | -8.0 | -8.8 | >99 |
| C=C(O)CCSSCOC(F)(F)F | CC(=O)CCSSCOC(F)(F)F | -12.7 | -13.0 | >99 |
| O=C(C(O)OCc1ccccc1)C(F)(F)F | O=C(OCc1ccccc1)C(O)C(F)(F)F | -22.2 | -21.3 | >99 |
| OC(OCc1ccccc1)=C(O)C(F)(F)F | O=C(OCc1ccccc1)C(O)C(F)(F)F | -25.6 | -25.4 | >99 |
| CC(C)CCC(C=[N+]([O-])O)C(C)C | CC(C)CCC(C[N+](=O)[O-])C(C)C | -10.2 | -10.2 | >99 |
| N=C1OC=NC1C(=O)O | Nc1ocnc1C(=O)O | -13.5 | -13.4 | >99 |
| N=C1OC=NC1=C(O)O | Nc1ocnc1C(=O)O | -15.1 | -15.7 | >99 |
| CC(O)=NC1=CCON1 | CC(=O)NC1=NOCC1 | -24.8 | -25.8 | >99 |
| CC(=O)NC1=CCON1 | CC(=O)NC1=NOCC1 | -17.8 | -17.8 | >99 |
| CC(=O)N=C1CCON1 | CC(=O)NC1=NOCC1 | -8.4 | -9.1 | >99 |
| CC(O)=NC1=NOCC1 | CC(=O)NC1=NOCC1 | -4.9 | -6.0 | >99 |
| OC(=NC(Br)=C(O)O)c1ccccc1 | O=C(NC(Br)C(=O)O)c1ccccc1 | -30.2 | -30.7 | >99 |
| O=C(O)C(Br)N=C(O)c1ccccc1 | O=C(NC(Br)C(=O)O)c1ccccc1 | -12.3 | -13.0 | >99 |
| O=C(NC(Br)=C(O)O)c1ccccc1 | O=C(NC(Br)C(=O)O)c1ccccc1 | -21.2 | -22.0 | >99 |